# Conformers, computed (gas phase, atoms numbered as in the SMILES, hydrogens last, machine-learned potential, ±0.1 kcal/mol)

## COC/C=N\COC(C)=O

conformer: shape, relative energy (kcal/mol)
1: C1-O2-C3-C4 -177°; O2-C3-C4-N5 61°; C4-N5-C6-O7 140°; N5-C6-O7-C8 -78°; C6-O7-C8-C9 177°, 0.00
2: C1-O2-C3-C4 68°; O2-C3-C4-N5 47°; C4-N5-C6-O7 154°; N5-C6-O7-C8 -77°; C6-O7-C8-C9 178°, 0.07
3: C1-O2-C3-C4 68°; O2-C3-C4-N5 38°; C4-N5-C6-O7 164°; N5-C6-O7-C8 81°; C6-O7-C8-C9 -174°, 0.38

## COC/C=N/C[N+](=O)[O-]

1: C1-O2-C3-C4 -71°; O2-C3-C4-N5 129°; C4-N5-C6-N7 110°; N5-C6-N7-O8 138°, 0.00
2: C1-O2-C3-C4 -176°; O2-C3-C4-N5 -146°; C4-N5-C6-N7 109°; N5-C6-N7-O8 134°, 0.20
3: C1-O2-C3-C4 179°; O2-C3-C4-N5 159°; C4-N5-C6-N7 122°; N5-C6-N7-O8 143°, 0.52
4: C1-O2-C3-C4 -72°; O2-C3-C4-N5 138°; C4-N5-C6-N7 -106°; N5-C6-N7-O8 48°, 0.64

17
COC/C=N/C[N+](=O)[O-] conformer 1, 0.00 kcal/mol
C 0.159 2.148 -1.190
O -0.747 1.326 -1.909
C -1.490 0.493 -1.050
C -0.615 -0.574 -0.465
N -0.577 -0.790 0.785
C 0.331 -1.810 1.221
N 1.476 -1.156 1.955
O 1.864 -1.704 2.972
O 1.958 -0.157 1.451
H 0.670 2.765 -1.923
H 0.893 1.558 -0.637
H -0.378 2.788 -0.486
H -2.266 0.033 -1.663
H -1.960 1.057 -0.240
H 0.008 -1.129 -1.175
H -0.134 -2.474 1.940
H 0.806 -2.373 0.413

17
COC/C=N/C[N+](=O)[O-] conformer 2, 0.20 kcal/mol
C -0.287 -2.905 1.747
O -0.140 -1.512 1.580
C -0.211 -1.148 0.223
C 0.044 0.319 0.130
N -0.532 1.028 -0.749
C -0.152 2.409 -0.789
N 0.670 2.654 -2.029
O 0.397 3.643 -2.689
O 1.572 1.868 -2.257
H 0.504 -3.448 1.221
H -0.218 -3.111 2.811
H -1.257 -3.247 1.375
H 0.559 -1.673 -0.357
H -1.185 -1.384 -0.214
H 0.766 0.728 0.843
H 0.491 2.725 0.038
H -1.018 3.053 -0.882

17
COC/C=N/C[N+](=O)[O-] conformer 3, 0.52 kcal/mol
C 0.670 -0.282 -3.304
O 0.422 0.357 -2.071
C 0.532 -0.541 -0.997
C 0.286 0.222 0.264
N -0.071 -0.373 1.324
C -0.225 0.444 2.488
N -1.634 0.318 3.006
O -1.770 0.322 4.219
O -2.529 0.273 2.185
H 0.568 0.467 -4.083
H 1.681 -0.699 -3.331
H -0.048 -1.088 -3.480
H -0.189 -1.360 -1.075
H 1.538 -0.981 -0.963
H 0.444 1.304 0.209
H -0.086 1.516 2.315
H 0.411 0.100 3.296

17
COC/C=N/C[N+](=O)[O-] conformer 4, 0.64 kcal/mol
C 2.338 0.800 1.456
O 1.388 -0.020 2.107
C 0.727 -0.876 1.205
C -0.233 -0.127 0.330
N -0.332 -0.380 -0.909
C -1.332 0.359 -1.625
N -2.490 -0.557 -1.934
O -2.916 -1.233 -1.016
O -2.938 -0.521 -3.068
H 2.828 1.389 2.225
H 1.865 1.474 0.736
H 3.081 0.194 0.931
H 0.163 -1.586 1.809
H 1.431 -1.428 0.575
H -0.845 0.635 0.826
H -1.774 1.185 -1.061
H -0.959 0.693 -2.586

## COC/C=N\C[N+](=O)[O-]

1: C1-O2-C3-C4 -161°; O2-C3-C4-N5 26°; C4-N5-C6-N7 51°; N5-C6-N7-O8 14°, 0.00
2: C1-O2-C3-C4 73°; O2-C3-C4-N5 -140°; C4-N5-C6-N7 -76°; N5-C6-N7-O8 -146°, 1.64
3: C1-O2-C3-C4 178°; O2-C3-C4-N5 8°; C4-N5-C6-N7 170°; N5-C6-N7-O8 133°, 1.79
4: C1-O2-C3-C4 -70°; O2-C3-C4-N5 -39°; C4-N5-C6-N7 -159°; N5-C6-N7-O8 79°, 1.84
5: C1-O2-C3-C4 74°; O2-C3-C4-N5 50°; C4-N5-C6-N7 -104°; N5-C6-N7-O8 -164°, 2.29

17
COC/C=N\C[N+](=O)[O-] conformer 1, 0.00 kcal/mol
C 0.028 -1.321 -1.672
O 0.614 -0.451 -0.722
C 0.684 -1.031 0.554
C 0.869 0.021 1.610
N 0.541 1.249 1.618
C -0.108 1.876 0.504
N -1.341 1.181 -0.028
O -1.866 0.309 0.643
O -1.753 1.591 -1.099
H 0.601 -2.247 -1.761
H -1.001 -1.556 -1.390
H 0.031 -0.800 -2.624
H 1.522 -1.735 0.611
H -0.235 -1.585 0.788
H 1.356 -0.337 2.514
H -0.484 2.849 0.812
H 0.544 1.986 -0.356

17
COC/C=N\C[N+](=O)[O-] conformer 2, 1.64 kcal/mol
C -1.940 -1.128 1.308
O -0.849 -1.893 0.837
C 0.004 -1.138 0.010
C 0.797 -0.158 0.836
N 1.117 1.053 0.604
C 0.692 1.662 -0.623
N 1.514 1.208 -1.812
O 1.693 2.037 -2.687
O 1.898 0.052 -1.835
H -1.607 -0.271 1.902
H -2.547 -0.764 0.474
H -2.541 -1.780 1.933
H -0.560 -0.647 -0.790
H 0.700 -1.833 -0.456
H 1.131 -0.567 1.789
H -0.338 1.433 -0.906
H 0.836 2.734 -0.587

17
COC/C=N\C[N+](=O)[O-] conformer 3, 1.79 kcal/mol
C 2.075 1.380 -0.710
O 0.964 0.637 -0.252
C 1.308 -0.698 -0.005
C 0.156 -1.500 0.528
N -1.071 -1.220 0.662
C -1.604 0.056 0.294
N -3.106 -0.039 0.352
O -3.693 0.865 0.930
O -3.630 -0.976 -0.219
H 2.880 1.371 0.029
H 1.738 2.400 -0.864
H 2.455 0.976 -1.652
H 2.126 -0.761 0.726
H 1.668 -1.190 -0.920
H 0.450 -2.500 0.845
H -1.384 0.352 -0.729
H -1.331 0.846 0.985

17
COC/C=N\C[N+](=O)[O-] conformer 4, 1.84 kcal/mol
C 1.357 -1.531 -0.855
O -0.001 -1.188 -1.052
C -0.146 0.086 -1.628
C 0.223 1.226 -0.702
N -0.009 1.318 0.543
C -0.706 0.251 1.210
N -1.277 0.849 2.463
O -2.299 1.501 2.337
O -0.677 0.652 3.507
H 1.905 -1.506 -1.801
H 1.375 -2.541 -0.457
H 1.844 -0.853 -0.148
H -1.196 0.186 -1.910
H 0.452 0.167 -2.542
H 0.732 2.073 -1.155
H -0.027 -0.533 1.531
H -1.551 -0.156 0.659

## COC/C=N/Cc1ccccc1

1: C1-O2-C3-C4 -71°; O2-C3-C4-N5 125°; C4-N5-C6-C7 116°; N5-C6-C7-C8 -111°, 0.00
2: C1-O2-C3-C4 -71°; O2-C3-C4-N5 123°; C4-N5-C6-C7 112°; N5-C6-C7-C8 -85°, 0.07
3: C1-O2-C3-C4 70°; O2-C3-C4-N5 -131°; C4-N5-C6-C7 -124°; N5-C6-C7-C8 5°, 0.19
4: C1-O2-C3-C4 -71°; O2-C3-C4-N5 131°; C4-N5-C6-C7 -119°; N5-C6-C7-C8 122°, 0.22
5: C1-O2-C3-C4 179°; O2-C3-C4-N5 140°; C4-N5-C6-C7 -119°; N5-C6-C7-C8 123°, 0.22

## COC/C=N\Cc1ccccc1

1: C1-O2-C3-C4 176°; O2-C3-C4-N5 168°; C4-N5-C6-C7 72°; N5-C6-C7-C8 -135°, 0.00
2: C1-O2-C3-C4 180°; O2-C3-C4-N5 -177°; C4-N5-C6-C7 84°; N5-C6-C7-C8 28°, 0.01
3: C1-O2-C3-C4 71°; O2-C3-C4-N5 -137°; C4-N5-C6-C7 80°; N5-C6-C7-C8 -138°, 0.30
4: C1-O2-C3-C4 -73°; O2-C3-C4-N5 158°; C4-N5-C6-C7 72°; N5-C6-C7-C8 -133°, 0.52

## COC/N=C/CBr

1: C1-O2-C3-N4 178°; O2-C3-N4-C5 -1°; N4-C5-C6-Br7 119°, 0.00
2: C1-O2-C3-N4 -69°; O2-C3-N4-C5 -132°; N4-C5-C6-Br7 118°, 0.94
3: C1-O2-C3-N4 -69°; O2-C3-N4-C5 -130°; N4-C5-C6-Br7 -122°, 1.10

15
COC/N=C/CBr conformer 1, 0.00 kcal/mol
C -1.192 -2.338 -0.574
O -0.658 -1.035 -0.495
C -0.187 -0.760 0.801
N 0.401 0.540 0.933
C 0.470 1.288 -0.089
C 1.068 2.645 0.047
Br 2.632 2.774 -1.111
H -1.553 -2.478 -1.589
H -2.023 -2.467 0.125
H -0.429 -3.090 -0.356
H -1.010 -0.825 1.522
H 0.574 -1.494 1.090
H 0.112 0.988 -1.071
H 0.394 3.425 -0.295
H 1.400 2.826 1.062

15
COC/N=C/CBr conformer 2, 0.94 kcal/mol
C 1.317 1.447 1.779
O 1.812 0.734 0.660
C 0.910 0.714 -0.402
N -0.253 -0.098 -0.085
C -0.607 -0.944 -0.958
C -1.791 -1.815 -0.726
Br -3.128 -1.444 -2.094
H 2.100 1.437 2.530
H 0.416 0.981 2.177
H 1.092 2.482 1.505
H 0.546 1.726 -0.618
H 1.457 0.330 -1.266
H -0.076 -1.074 -1.906
H -1.552 -2.869 -0.834
H -2.243 -1.607 0.236

15
COC/N=C/CBr conformer 3, 1.10 kcal/mol
C -0.587 -1.706 -1.911
O 0.162 -1.877 -0.722
C -0.349 -1.138 0.344
N -0.149 0.287 0.136
C 0.372 0.929 1.095
C 0.590 2.397 0.989
Br 2.485 2.780 1.229
H -0.576 -0.668 -2.240
H -1.624 -2.024 -1.760
H -0.125 -2.336 -2.665
H -1.428 -1.302 0.445
H 0.162 -1.497 1.241
H 0.683 0.449 2.029
H 0.082 2.944 1.778
H 0.303 2.763 0.011